**Bonds broken and formed, calculated (gas phase, 298.15 K, bond dissociation enthalpies in kJ/mol, ±2 kJ/mol)**

CSC1CCCNC1 + CCl → CSC + ClC1CCCNC1; broken S-C in CSC1CCCNC1 309.4, C-Cl in CCl 349.7; formed S-C in CSC 304.5, C-Cl in ClC1CCCNC1 365.1; ΔH 659.1 - 669.6 = -10.5 kJ/mol

CC#COC(F)(F)F + N → NCC#COC(F)(F)F + [H][H]; broken C-H in CC#COC(F)(F)F 385.3, N-H in N 448.6; formed C-N in NCC#COC(F)(F)F 312.5, H-H in [H][H] 435.4; ΔH 833.9 - 747.9 = 86.0 kJ/mol